## Isomers, computed (isolated molecules, 298.15 K)

### C15H23Br2N3O (±1.3 kJ/mol)

isomer,relative enthalpy (kJ/mol)
CN1CCC[C@]2(CO)CCN[C@H]2[C@]2(Br)[C@H](Br)CC[C@]12C#N,0.0
CN1CCC[C@]2(CO)CCN[C@H]2[C@@]2(Br)[C@H](Br)CC[C@@]12C#N,19.7
CN1CCC[C@]2(CO)CCN[C@H]2[C@@]2(Br)[C@H](Br)CC[C@]12C#N,13.6
CN1CCC[C@]2(CO)CCN[C@H]2[C@]2(Br)[C@H](Br)CC[C@@]12C#N,18.1

### C18H19N3OS (±4 kJ/mol)

isomer,relative enthalpy (kJ/mol)
O[C@H](c1ccccc1)[C@@H](CSc1ccncc1)Nc1cc[nH]c1,0.0
Cc1c(CCC[C@H]2Cc3ccccc3CS2)nnc2nocc12,184.5

### C9H20Si (±0.8 kJ/mol)

isomer,relative enthalpy (kJ/mol)
C[C@H]1CCC[C@H]1[Si](C)(C)C,8.0
C[C@H]1CCC[C@@H]1[Si](C)(C)C,0.0

### C10H12FNO2 (±3 kJ/mol)

isomer,relative enthalpy (kJ/mol)
O=C(CCO)NCc1ccc(F)cc1,0.2
O=C(Cc1ccc(F)cc1)NCCO,0.0

### C4H7F3N2O2 (±2 kJ/mol)

isomer,relative enthalpy (kJ/mol)
NC(=O)[C@](N)(O)CC(F)(F)F,0.0
NC(=O)C[C@](N)(O)C(F)(F)F,0.7
NCC/C(=N\O)OC(F)(F)F,257.4
NC/C(COC(F)(F)F)=N\O,259.5

### C6H9NO3 (±0.8 kJ/mol)

isomer,relative enthalpy (kJ/mol)
NC(=O)[C@H]1C[C@@H](C=O)CO1,1.4
NC(=O)[C@H]1C[C@H](C=O)CO1,0.0

### C15H24N2O3S (±1.3 kJ/mol)

isomer,relative enthalpy (kJ/mol)
O=S(=O)(Nc1ccccn1)[C@H]1CCCCC[C@H](CCO)C1,0.0
O=S(=O)(Nc1ccccn1)[C@H]1CCCCC[C@@H](CCO)C1,2.8

### C16H20O2 (±1.2 kJ/mol)

isomer,relative enthalpy (kJ/mol)
C=C[C@H](O/C=C\c1ccc(OC)cc1)C1CCC1,0.0
C=C[C@H](O/C=C/c1ccc(OC)cc1)C1CCC1,5.6